# Enthalpies of homolysis, computed (isolated molecules, 298.15 K, machine-learned potential, ±0.02 eV)

## CS(=O)(=O)c1cccc([N+](=O)[O-])c1

bond	radicals formed	enthalpy of homolysis (eV)
C-H	CS(=O)(=O)c1[c]c([N+](=O)[O-])ccc1 + [H]	5.074
C-H	CS(=O)(=O)c1cc[c]c([N+](=O)[O-])c1 + [H]	5.028
C-H	CS(=O)(=O)c1[c]ccc([N+](=O)[O-])c1 + [H]	4.995
C-H	CS(=O)(=O)c1c[c]cc([N+](=O)[O-])c1 + [H]	4.943
C-H	[CH2]S(=O)(=O)c1cccc([N+](=O)[O-])c1 + [H]	4.529
C-S	C[S](=O)=O + O=[N+]([O-])c1c[c]ccc1	3.527
C-S	[CH3] + O=[N+]([O-])c1cccc([S](=O)=O)c1	3.145
C-N	CS(=O)(=O)c1c[c]ccc1 + O=[N+][O-]	3.107

## CSc1cccc(C=O)c1

bond	radicals formed	enthalpy of homolysis (eV)
C-H	CSc1[c]c(C=O)ccc1 + [H]	4.960
C-H	CSc1cc[c]c(C=O)c1 + [H]	4.949
C-H	CSc1c[c]cc(C=O)c1 + [H]	4.900
C-H	CSc1[c]ccc(C=O)c1 + [H]	4.896
C-C	CSc1c[c]ccc1 + [CH]=O	4.306
C-H	[CH2]Sc1cccc(C=O)c1 + [H]	4.106
C-H	CSc1cccc([C]=O)c1 + [H]	3.952
C-S	C[S] + O=Cc1c[c]ccc1	3.772
C-S	[CH3] + O=Cc1cccc([S])c1	2.980

## CSc1cccc(Cl)c1

bond	radicals formed	enthalpy of homolysis (eV)
C-H	CSc1cc[c]c(Cl)c1 + [H]	4.995
C-H	CSc1[c]c(Cl)ccc1 + [H]	4.940
C-H	CSc1[c]ccc(Cl)c1 + [H]	4.904
C-H	CSc1c[c]cc(Cl)c1 + [H]	4.892
C-Cl	CSc1c[c]ccc1 + [Cl]	4.198
C-H	[CH2]Sc1cccc(Cl)c1 + [H]	4.089
C-S	C[S] + Clc1c[c]ccc1	3.753
C-S	[CH3] + [S]c1cccc(Cl)c1	2.962

## CSc1cccc(S)c1

bond	radicals formed	enthalpy of homolysis (eV)
C-H	CSc1cc[c]c(S)c1 + [H]	4.947
C-H	CSc1[c]ccc(S)c1 + [H]	4.894
C-H	CSc1c[c]cc(S)c1 + [H]	4.876
C-H	CSc1[c]c(S)ccc1 + [H]	4.869
C-H	[CH2]Sc1cccc(S)c1 + [H]	4.074
C-S	CSc1c[c]ccc1 + [SH]	3.794
C-S	C[S] + Sc1c[c]ccc1	3.740
S-H	CSc1cccc([S])c1 + [H]	3.473
C-S	[CH3] + [S]c1cccc(S)c1	2.931

## CSc1cccc([N+](=O)[O-])c1

bond	radicals formed	enthalpy of homolysis (eV)
C-H	CSc1cc[c]c([N+](=O)[O-])c1 + [H]	5.041
C-H	CSc1[c]c([N+](=O)[O-])ccc1 + [H]	4.982
C-H	CSc1c[c]cc([N+](=O)[O-])c1 + [H]	4.917
C-H	CSc1[c]ccc([N+](=O)[O-])c1 + [H]	4.913
C-H	[CH2]Sc1cccc([N+](=O)[O-])c1 + [H]	4.112
C-S	C[S] + O=[N+]([O-])c1c[c]ccc1	3.785
C-N	CSc1c[c]ccc1 + O=[N+][O-]	3.189
C-S	[CH3] + O=[N+]([O-])c1cccc([S])c1	3.021

## Clc1cccc(C2CC2)c1

bond	radicals formed	enthalpy of homolysis (eV)
C-H	Clc1[c]ccc(C2CC2)c1 + [H]	4.981
C-H	Clc1[c]c(C2CC2)ccc1 + [H]	4.937
C-C	Clc1c[c]ccc1 + [CH]1CC1	4.899
C-H	Clc1cc[c]c(C2CC2)c1 + [H]	4.893
C-H	Clc1c[c]cc(C2CC2)c1 + [H]	4.888
C-H	Clc1cccc(C2[CH]C2)c1 + [H]	4.696
C-H	Clc1cccc([C]2CC2)c1 + [H]	4.241
C-Cl	[Cl] + [c]1cccc(C2CC2)c1	4.208

## FC(F)(F)c1cccc(Br)c1

bond	radicals formed	enthalpy of homolysis (eV)
C-F	[F] + F[C](F)c1cccc(Br)c1	5.152
C-H	FC(F)(F)c1[c]c(Br)ccc1 + [H]	5.009
C-H	FC(F)(F)c1[c]ccc(Br)c1 + [H]	4.978
C-H	FC(F)(F)c1cc[c]c(Br)c1 + [H]	4.963
C-H	FC(F)(F)c1c[c]cc(Br)c1 + [H]	4.920
C-C	F[C](F)F + Brc1c[c]ccc1	4.753
C-Br	FC(F)(F)c1c[c]ccc1 + [Br]	3.543

## Fc1cccc(F)c1

bond	radicals formed	enthalpy of homolysis (eV)
C-F	[F] + Fc1c[c]ccc1	5.472
C-H	Fc1[c]c(F)ccc1 + [H]	5.119
C-H	Fc1[c]ccc(F)c1 + [H]	5.037
C-H	Fc1c[c]cc(F)c1 + [H]	4.917